## Computed geometry and vibrations (gas phase, Å, at the energy minimum)

### CCC/C=C/CN, C6H13N

20
CCC/C=C/CN C6H13N
C -1.5205 -2.9668 -0.5339
C -1.1126 -1.6620 0.1335
C -0.6834 -0.6047 -0.8817
C -0.2995 0.6889 -0.2370
C 0.9155 1.2351 -0.2933
C 1.2895 2.5168 0.3781
N 2.3998 2.2846 1.3042
H -0.6942 -3.3791 -1.1134
H -2.3567 -2.8096 -1.2157
H -1.8208 -3.7142 0.1989
H -0.2894 -1.8386 0.8285
H -1.9431 -1.2737 0.7280
H -1.5088 -0.4370 -1.5803
H 0.1567 -0.9822 -1.4691
H -1.0750 1.2002 0.3284
H 1.7089 0.7314 -0.8365
H 0.3987 2.9472 0.8495
H 1.6384 3.2319 -0.3694
H 2.0976 1.6783 2.0555
H 2.6988 3.1535 1.7257

Frequencies (harmonic, cm-1): 52, 80, 124, 134, 227, 246, 272, 320, 382, 458, 534, 750, 807, 854, 871, 910, 928, 996, 1033, 1044, 1071, 1124, 1130, 1164, 1193, 1252, 1287, 1308, 1316, 1336, 1356, 1394, 1417, 1427, 1487, 1501, 1507, 1513, 1516, 1655, 1726, 2991, 3015, 3032, 3035, 3057, 3058, 3078, 3109, 3116, 3122, 3148, 3502, 3591
Zero-point energy: 4.994 eV
Entropy at 298.15 K (vibrations below 60 cm^-1 counted as 60): 389.9 J/(mol K)
Rotational constants (GHz): 8.299, 0.854, 0.819

### CCC/C=C\CN, C6H13N

20
CCC/C=C\CN C6H13N
C 0.5629 1.8012 -0.8289
C 1.7817 0.9105 -0.6362
C 1.4064 -0.5421 -0.3271
C 0.7154 -0.6731 0.9958
C -0.5557 -1.0207 1.2213
C -1.6000 -1.3479 0.1946
N -2.6949 -0.3739 0.1209
H -0.0585 1.4336 -1.6473
H -0.0488 1.8231 0.0729
H 0.8526 2.8244 -1.0634
H 2.3980 0.9323 -1.5365
H 2.4000 1.3015 0.1754
H 2.3163 -1.1463 -0.3098
H 0.7863 -0.9303 -1.1351
H 1.3275 -0.4250 1.8579
H -0.9001 -1.0411 2.2511
H -1.1611 -1.4288 -0.7973
H -2.0439 -2.3188 0.4189
H -3.1743 -0.3277 1.0112
H -2.3098 0.5491 -0.0384

Frequencies (harmonic, cm-1): 41, 54, 118, 188, 242, 268, 287, 337, 393, 525, 584, 732, 780, 855, 878, 893, 924, 950, 1005, 1036, 1080, 1088, 1103, 1125, 1206, 1256, 1287, 1297, 1348, 1368, 1377, 1391, 1415, 1445, 1487, 1498, 1502, 1511, 1516, 1663, 1708, 3030, 3032, 3038, 3055, 3072, 3089, 3105, 3113, 3116, 3123, 3145, 3491, 3575
Zero-point energy: 5.005 eV
Entropy at 298.15 K (vibrations below 60 cm^-1 counted as 60): 386.1 J/(mol K)
Rotational constants (GHz): 3.792, 1.557, 1.253

### CCC/C=C/Cc1ccccc1, C12H16

28
CCC/C=C/Cc1ccccc1 C12H16
C -2.6998 -1.4384 0.1542
C -3.3378 -0.5763 -0.9256
C -2.3418 -0.1549 -2.0097
C -1.2813 0.7616 -1.4849
C 0.0206 0.4782 -1.4386
C 1.0670 1.3877 -0.8654
C 1.7737 0.7629 0.3149
C 1.0548 0.4226 1.4624
C 1.6891 -0.1600 2.5518
C 3.0570 -0.4163 2.5090
C 3.7813 -0.0845 1.3712
C 3.1407 0.5012 0.2823
H -3.4241 -1.7158 0.9189
H -1.8770 -0.9147 0.6394
H -2.2950 -2.3562 -0.2744
H -3.7732 0.3192 -0.4751
H -4.1610 -1.1205 -1.3916
H -2.8853 0.3446 -2.8154
H -1.8736 -1.0432 -2.4406
H -1.6196 1.7195 -1.0953
H 0.3669 -0.4822 -1.8099
H 0.5964 2.3250 -0.5606
H 1.8092 1.6331 -1.6279
H -0.0106 0.6134 1.4947
H 1.1179 -0.4168 3.4329
H 3.5516 -0.8704 3.3558
H 4.8438 -0.2791 1.3290
H 3.7101 0.7607 -0.6012

Frequencies (harmonic, cm-1): 17, 34, 54, 97, 122, 177, 222, 246, 307, 316, 353, 411, 429, 474, 533, 583, 629, 711, 756, 772, 792, 850, 859, 869, 902, 922, 928, 987, 992, 1001, 1004, 1019, 1049, 1060, 1096, 1099, 1108, 1148, 1172, 1198, 1210, 1226, 1250, 1289, 1301, 1327, 1336, 1347, 1365, 1378, 1383, 1418, 1480, 1486, 1489, 1496, 1505, 1513, 1532, 1633, 1653, 1722, 3024, 3029, 3031, 3036, 3067, 3074, 3076, 3108, 3115, 3119, 3134, 3170, 3171, 3185, 3194, 3206
Zero-point energy: 6.718 eV
Entropy at 298.15 K (vibrations below 60 cm^-1 counted as 60): 458.4 J/(mol K)
Rotational constants (GHz): 1.809, 0.445, 0.378

### CCC/C=C\Cc1ccccc1, C12H16

28
CCC/C=C\Cc1ccccc1 C12H16
C -1.8645 0.2704 2.2581
C -1.4907 1.7108 2.5763
C -0.6621 2.3630 1.4669
C 0.6911 1.7366 1.3239
C 1.2082 1.1322 0.2506
C 0.5465 0.9234 -1.0833
C 0.6400 -0.5177 -1.5197
C -0.2433 -1.4701 -1.0106
C -0.1368 -2.8058 -1.3784
C 0.8620 -3.2108 -2.2587
C 1.7486 -2.2708 -2.7698
C 1.6351 -0.9337 -2.4017
H -2.4614 0.2211 1.3456
H -0.9731 -0.3382 2.1070
H -2.4473 -0.1754 3.0627
H -2.3953 2.2996 2.7370
H -0.9250 1.7461 3.5105
H -1.2154 2.3198 0.5278
H -0.5299 3.4223 1.7020
H 1.3140 1.7851 2.2124
H 2.2141 0.7326 0.3277
H -0.4978 1.2302 -1.0467
H 1.0381 1.5500 -1.8317
H -1.0176 -1.1611 -0.3199
H -0.8328 -3.5307 -0.9797
H 0.9456 -4.2495 -2.5453
H 2.5257 -2.5764 -3.4564
H 2.3242 -0.2031 -2.8065

Frequencies (harmonic, cm-1): 9, 29, 50, 90, 132, 203, 225, 272, 293, 337, 366, 410, 472, 498, 537, 627, 629, 708, 715, 761, 782, 837, 859, 876, 905, 920, 937, 952, 987, 1003, 1004, 1019, 1036, 1050, 1082, 1097, 1104, 1149, 1172, 1198, 1207, 1230, 1252, 1286, 1298, 1321, 1334, 1359, 1362, 1378, 1416, 1440, 1480, 1487, 1493, 1497, 1507, 1515, 1533, 1633, 1654, 1710, 3027, 3030, 3033, 3036, 3070, 3082, 3101, 3106, 3118, 3126, 3151, 3169, 3174, 3186, 3194, 3206
Zero-point energy: 6.728 eV
Entropy at 298.15 K (vibrations below 60 cm^-1 counted as 60): 454.8 J/(mol K)
Rotational constants (GHz): 1.911, 0.464, 0.393

### CCC/C=C\N, C5H11N

17
CCC/C=C\N C5H11N
C -0.8817 1.0834 -1.2041
C 0.6037 1.2301 -0.9099
C 1.1825 0.0120 -0.1827
C 0.6521 -0.1491 1.2100
C -0.3181 -0.9898 1.5889
N -1.0638 -1.8278 0.7569
H -1.4441 0.9003 -0.2893
H -1.2822 1.9779 -1.6792
H -1.0597 0.2420 -1.8760
H 1.1519 1.3838 -1.8418
H 0.7733 2.1177 -0.2962
H 2.2692 0.1074 -0.1381
H 0.9816 -0.8828 -0.7803
H 1.0697 0.4910 1.9757
H -0.6325 -1.0124 2.6237
H -1.3468 -2.6899 1.1911
H -0.6554 -1.9937 -0.1486

Frequencies (harmonic, cm-1): 64, 117, 206, 256, 280, 332, 393, 542, 605, 659, 739, 784, 859, 909, 949, 960, 1056, 1091, 1100, 1119, 1213, 1264, 1295, 1317, 1354, 1376, 1418, 1445, 1494, 1498, 1509, 1513, 1654, 1726, 3013, 3029, 3032, 3064, 3069, 3104, 3120, 3170, 3192, 3561, 3666
Zero-point energy: 4.223 eV
Entropy at 298.15 K (vibrations below 60 cm^-1 counted as 60): 352.1 J/(mol K)
Rotational constants (GHz): 5.384, 2.344, 1.902

### CCC/C=C/N[N+](=O)[O-], C5H10N2O2

19
CCC/C=C/N[N+](=O)[O-] C5H10N2O2
C 2.8184 0.6457 -1.5393
C 1.3901 0.8646 -1.0647
C 1.0812 0.0846 0.2115
C -0.3120 0.3180 0.7010
C -1.2003 -0.6608 0.8668
N -2.4862 -0.4308 1.3788
N -3.5054 -1.3085 1.0908
O -3.2028 -2.4324 0.7376
O -4.6326 -0.8739 1.2653
H 3.5349 0.9525 -0.7770
H 3.0281 1.2130 -2.4443
H 2.9963 -0.4076 -1.7566
H 0.6871 0.5622 -1.8431
H 1.2161 1.9280 -0.8848
H 1.7955 0.3807 0.9853
H 1.2325 -0.9827 0.0367
H -0.5966 1.3425 0.9209
H -0.9904 -1.7001 0.6714
H -2.8541 0.5051 1.4434

Frequencies (harmonic, cm-1): 38, 62, 70, 96, 166, 198, 246, 295, 351, 381, 501, 545, 624, 749, 764, 776, 815, 881, 910, 968, 1020, 1045, 1073, 1125, 1156, 1210, 1261, 1292, 1312, 1322, 1335, 1367, 1392, 1419, 1445, 1488, 1501, 1508, 1516, 1656, 1730, 3019, 3033, 3037, 3060, 3080, 3111, 3120, 3140, 3239, 3614
Zero-point energy: 4.281 eV
Entropy at 298.15 K (vibrations below 60 cm^-1 counted as 60): 420.3 J/(mol K)
Rotational constants (GHz): 5.818, 0.507, 0.493